Calculated electron affinities of radicals (isolated molecules, 298.15 K, from a machine-learned potential, ±2 kJ/mol)

radical,anion,electron affinity (kJ/mol)
[O]CCNc1cccc(Br)c1,[O-]CCNc1cccc(Br)c1,255
OCC[N]c1cccc(Br)c1,OCC[N-]c1cccc(Br)c1,224
C[C](Br)C#N,C[C-](Br)C#N,175
[CH2]C(=O)OC(C)COC,[CH2-]C(=O)OC(C)COC,179